## Calculated tautomeric equilibria (isolated molecules, 298.15 K, from a machine-learned potential, ±0.02 eV)

tautomer A               tautomer B               ΔH (A to B) (eV)  ΔG (A to B) (eV)  B at equilibrium (%)
COC(C)=NCCC(C)=O         C=C(O)CCN=C(C)OC         0.423             0.450             <1
COC(C)=NCCC(C)=O         COC(C)=NCC=C(C)O         0.325             0.340             <1
COCC(=O)c1cccc(C)c1      COC=C(O)c1cccc(C)c1      0.279             0.270             <1
CC(=O)CC=CC(=O)OCC(N)=O  C=C(O)CC=CC(=O)OCC(=N)O  1.018             1.050             <1
CC(=O)CC=CC(=O)OCC(N)=O  C=C(O)CC=CC(=O)OC=C(N)O  1.578             1.613             <1
CC(=O)CC=CC(=O)OCC(N)=O  CC(O)=CC=CC(=O)OCC(N)=O  0.227             0.226             <1
CC(=O)CC=CC(=O)OCC(N)=O  C=C(O)C=CCC(=O)OCC(=N)O  1.045             1.064             <1
C#CCC(=O)c1cccc(C#C)c1   C#CC=C(O)c1cccc(C#C)c1   0.103             0.109             1